Bond strengths of CNC(C)N(C#CS(N)(=O)=O)c1c(OCC(F)F)noc1F (calculated, isolated molecules, 298.15 K, ±3 kJ/mol)

| bond | radicals formed | bond dissociation enthalpy (kJ/mol) |
| --- | --- | --- |
| C-N | methyl radical ([CH3]) + CC([NH])N(C#CS(N)(=O)=O)c1c(OCC(F)F)noc1F | 361.5 |
| C-N | C[NH] + C[CH]N(C#CS(N)(=O)=O)c1c(OCC(F)F)noc1F | 350.4 |
| C-C | CN[CH]N(C#CS(N)(=O)=O)c1c(OCC(F)F)noc1F + methyl radical ([CH3]) | 365.8 |
| C-N | C[CH]NC + NS(=O)(=O)C#C[N]c1c(OCC(F)F)noc1F | 251.3 |
| C-N | CNC(C)[N]c1c(OCC(F)F)noc1F + [C]#CS(N)(=O)=O | 466.8 |
| C-S | [C]#CN(c1c(OCC(F)F)noc1F)C(C)NC + N[S](=O)=O | 349.0 |
| N-S | CNC(C)N(C#C[S](=O)=O)c1c(OCC(F)F)noc1F + amino radical ([NH2]) | 326.1 |
| C-N | CNC(C)[N]C#CS(N)(=O)=O + Fc1[c]c(OCC(F)F)no1 | 380.4 |
| C-O | CNC(C)N(C#CS(N)(=O)=O)c1[c]noc1F + [O]CC(F)F | 460.2 |
| C-O | CNC(C)N(C#CS(N)(=O)=O)c1c([O])noc1F + [CH2]C(F)F | 303.9 |
| C-C | [CH2]Oc1noc(F)c1N(C#CS(N)(=O)=O)C(C)NC + F[CH]F | 394.6 |
| C-F | CNC(C)N(C#CS(N)(=O)=O)c1c(OC[CH]F)noc1F + fluorine atom ([F]) | 500.7 |
| C-F | CNC(C)N(C#CS(N)(=O)=O)c1[c]onc1OCC(F)F + fluorine atom ([F]) | 540.5 |
| C-H | [CH2]NC(C)N(C#CS(N)(=O)=O)c1c(OCC(F)F)noc1F + hydrogen atom ([H]) | 391.8 |
| N-H | C[N]C(C)N(C#CS(N)(=O)=O)c1c(OCC(F)F)noc1F + hydrogen atom ([H]) | 416.7 |
| C-H | CN[C](C)N(C#CS(N)(=O)=O)c1c(OCC(F)F)noc1F + hydrogen atom ([H]) | 398.5 |
| C-H | [CH2]C(NC)N(C#CS(N)(=O)=O)c1c(OCC(F)F)noc1F + hydrogen atom ([H]) | 432.6 |
| N-H | CNC(C)N(C#CS([NH])(=O)=O)c1c(OCC(F)F)noc1F + hydrogen atom ([H]) | 446.1 |
| C-H | CNC(C)N(C#CS(N)(=O)=O)c1c(O[CH]C(F)F)noc1F + hydrogen atom ([H]) | 414.4 |
| C-H | CNC(C)N(C#CS(N)(=O)=O)c1c(OC[C](F)F)noc1F + hydrogen atom ([H]) | 427.6 |